# Enthalpies of isomers (calculated, gas phase, 298.15 K)

## C3H7N3O2 (±0.8 kJ/mol)

| isomer | enthalpy above the lowest of these (kJ/mol) |
| --- | --- |
| NC/C(=N/O)C(N)=O | 0 |
| NC/C(=N\O)C(N)=O | 2 |

## C5H3NO4 (±1.9 kJ/mol)

| isomer | enthalpy above the lowest of these (kJ/mol) |
| --- | --- |
| NC(=O)C1=CC(=O)OC1=O | 0 |
| O=Cc1nc(C(=O)O)co1 | 100 |
| O=Cc1ccc(ON=O)o1 | 415 |
| O=c1ccoc([N+](=O)[O-])c1 | 437 |
| O=Cc1ccc([N+](=O)[O-])o1 | 442 |

## C12H18N2O (±3 kJ/mol)

| isomer | enthalpy above the lowest of these (kJ/mol) |
| --- | --- |
| CC(C)CNC(=O)NCc1ccccc1 | 0 |
| CCCNC(=O)NCCc1ccccc1 | 1 |

## C15H28N2O3S (±1.3 kJ/mol)

| isomer | enthalpy above the lowest of these (kJ/mol) |
| --- | --- |
| CN1CN[C@H](S(C)(=O)=O)C[C@@H]2CC[C@H](OC3CCCC3)[C@H]21 | 0 |
| CN1CN[C@H](S(C)(=O)=O)C[C@H]2CC[C@@H](OC3CCCC3)[C@@H]21 | 10 |
| CN1CN[C@H](S(C)(=O)=O)C[C@H]2CC[C@H](OC3CCCC3)[C@@H]21 | 12 |
| CN1CN[C@H](S(C)(=O)=O)C[C@H]2CC[C@@H](OC3CCCC3)[C@H]21 | 15 |